Relaxed molecules: calculated positions (Å); atoms in no particular order

atom	x (Å)	y (Å)	z (Å)
H1	-0.878	-2.344	-3.612
H2	-0.255	-0.077	-5.001
H3	1.755	-0.955	3.495
C4	0.745	-0.707	3.797
C5	-0.607	-1.379	-3.222
H6	-1.160	-0.003	2.970
C7	-0.490	-0.991	-1.846
C8	-0.305	-0.278	-3.948
H9	1.511	0.728	1.551
C10	-0.342	0.832	0.560
C11	0.163	1.300	-0.768
H12	1.236	1.491	-0.711
C13	0.438	0.582	1.612
H14	-0.649	-1.599	-0.975
O15	0.520	0.673	4.075
H16	-1.414	0.682	0.646
O17	-0.011	0.770	-3.128
H18	-0.313	2.248	-1.033
C19	-0.083	0.105	2.902
H20	0.269	-1.398	4.482
C21	-0.127	0.317	-1.848

SMILES: C(=C\[C@H]1CO1)/Cc1ccco1

atom	x (Å)	y (Å)	z (Å)
H1	-1.217	-1.338	-1.119
H2	-2.578	1.175	2.412
H3	-2.785	3.377	1.297
O4	2.491	-1.240	-0.972
O5	-1.649	-0.917	-0.361
H6	4.137	-1.211	-2.137
H7	-2.839	0.937	0.695
O8	0.502	-1.637	-1.919
C9	3.072	-1.356	-2.281
C10	-0.667	-0.500	0.490
C11	0.608	-1.297	0.457
H12	2.664	-0.593	-2.937
H13	-0.057	0.755	2.017
H14	2.867	-2.337	-2.698
H15	-1.145	3.186	1.917
H16	1.348	-0.868	1.126
C17	-0.867	0.508	1.342
H18	0.401	-2.321	0.783
C19	1.171	-1.406	-0.935
H20	-1.464	2.969	0.200
C21	-2.125	1.313	1.427
C22	-1.867	2.800	1.197

SMILES: CC/C=C(\O)CC(=O)OC